Bond dissociation enthalpies (calculated, gas phase, 298.15 K, ±2 kJ/mol)

COCCC(=O)Cl

| bond | radicals formed | bond dissociation enthalpy (kJ/mol) |
| --- | --- | --- |
| C-O | methyl radical ([CH3]) + [O]CCC(=O)Cl | 353 |
| C-O | methoxy radical (C[O]) + [CH2]CC(=O)Cl | 358 |
| C-C | [CH2]OC + [CH2]C(=O)Cl | 344 |
| C-C | [CH2]COC + O=[C]Cl | 365 |
| C-Cl | COCC[C]=O + chlorine atom ([Cl]) | 354 |
| C-H | [CH2]OCCC(=O)Cl + hydrogen atom ([H]) | 405 |
| C-H | CO[CH]CC(=O)Cl + hydrogen atom ([H]) | 397 |
| C-H | COC[CH]C(=O)Cl + hydrogen atom ([H]) | 394 |

O=CC(=CC1CCC1)C1CC1

| bond | radicals formed | bond dissociation enthalpy (kJ/mol) |
| --- | --- | --- |
| C-C | formyl radical ([CH]=O) + [C](=CC1CCC1)C1CC1 | 393 |
| C-C | [CH]=C(C=O)C1CC1 + [CH]1CCC1 | 433 |
| C-C | O=C[C]=CC1CCC1 + [CH]1CC1 | 467 |
| C-H | O=[C]C(=CC1CCC1)C1CC1 + hydrogen atom ([H]) | 377 |
| C-H | O=CC(=[C]C1CCC1)C1CC1 + hydrogen atom ([H]) | 452 |
| C-H | O=CC(=C[C]1CCC1)C1CC1 + hydrogen atom ([H]) | 340 |
| C-H | O=CC(=CC1[CH]CC1)C1CC1 + hydrogen atom ([H]) | 422 |
| C-H | O=CC(=CC1C[CH]C1)C1CC1 + hydrogen atom ([H]) | 420 |
| C-H | O=CC(=CC1CCC1)[C]1CC1 + hydrogen atom ([H]) | 402 |
| C-H | O=CC(=CC1CCC1)C1[CH]C1 + hydrogen atom ([H]) | 455 |